## Computed vibrations (isolated molecules, harmonic)

### COC(=O)C[C@H](N)CC(C)=O, C7H13NO3

Frequencies (harmonic, cm-1): 27, 46, 69, 105, 110, 150, 166, 175, 188, 254, 322, 349, 367, 398, 450, 481, 542, 591, 621, 723, 824, 858, 867, 904, 922, 947, 984, 1010, 1046, 1118, 1145, 1177, 1186, 1192, 1216, 1240, 1262, 1291, 1334, 1394, 1405, 1414, 1427, 1454, 1457, 1474, 1481, 1486, 1497, 1509, 1652, 1768, 1785, 3014, 3044, 3055, 3066, 3066, 3084, 3107, 3115, 3148, 3163, 3180, 3507, 3597
Zero-point energy: 532 kJ/mol
Entropy at 298.15 K (vibrations below 60 cm^-1 counted as 60): 470.9 J/(mol K)
Rotational constants (GHz): 2.545, 0.492, 0.458

### C=C(C)c1cccc(C(F)(F)F)c1, C10H9F3

Frequencies (harmonic, cm-1): 5, 42, 118, 127, 156, 211, 252, 307, 328, 359, 381, 415, 472, 503, 532, 548, 590, 641, 665, 709, 738, 743, 821, 846, 918, 923, 941, 955, 1003, 1017, 1024, 1069, 1097, 1120, 1149, 1178, 1192, 1211, 1295, 1335, 1352, 1374, 1418, 1440, 1470, 1492, 1505, 1530, 1638, 1658, 1685, 3037, 3100, 3135, 3154, 3191, 3204, 3214, 3217, 3242
Zero-point energy: 437 kJ/mol
Entropy at 298.15 K (vibrations below 60 cm^-1 counted as 60): 444.8 J/(mol K)
Rotational constants (GHz): 1.475, 0.487, 0.398

### O=C(CCc1ccccc1)C[C@H](O)[N+](=O)[O-], C11H13NO4

Frequencies (harmonic, cm-1): 32, 34, 59, 63, 90, 105, 117, 172, 241, 271, 309, 316, 342, 357, 413, 433, 491, 507, 542, 590, 621, 628, 642, 692, 715, 759, 765, 780, 846, 859, 864, 887, 933, 967, 985, 990, 1005, 1009, 1019, 1021, 1050, 1096, 1123, 1174, 1183, 1198, 1200, 1215, 1237, 1249, 1325, 1334, 1341, 1351, 1367, 1370, 1400, 1409, 1445, 1484, 1488, 1488, 1498, 1533, 1622, 1632, 1653, 1758, 3042, 3053, 3057, 3090, 3106, 3116, 3137, 3164, 3176, 3188, 3201, 3213, 3657
Zero-point energy: 609 kJ/mol
Entropy at 298.15 K (vibrations below 60 cm^-1 counted as 60): 509.7 J/(mol K)
Rotational constants (GHz): 0.764, 0.489, 0.359

### COc1ccc(CC(=O)/C=C(\O)C(C)C)cc1, C14H18O3

Frequencies (harmonic, cm-1): 15, 22, 28, 52, 82, 119, 126, 149, 174, 219, 224, 250, 257, 283, 292, 314, 339, 344, 401, 421, 434, 438, 517, 537, 572, 645, 658, 701, 730, 735, 780, 807, 822, 840, 853, 875, 922, 938, 943, 957, 958, 977, 981, 985, 1032, 1083, 1100, 1119, 1134, 1141, 1180, 1183, 1196, 1211, 1214, 1223, 1278, 1284, 1306, 1338, 1344, 1356, 1362, 1401, 1410, 1421, 1453, 1475, 1479, 1480, 1494, 1500, 1506, 1509, 1518, 1522, 1553, 1629, 1651, 1664, 1686, 3020, 3041, 3043, 3058, 3061, 3088, 3118, 3119, 3121, 3127, 3132, 3159, 3169, 3172, 3180, 3206, 3218, 3220
Zero-point energy: 774 kJ/mol
Entropy at 298.15 K (vibrations below 60 cm^-1 counted as 60): 554.7 J/(mol K)
Rotational constants (GHz): 0.812, 0.205, 0.184